Enthalpies of isomers, computed (gas phase, 298.15 K):

C5H7NO2 (±0.016 eV):

| isomer | enthalpy above the lowest of these (eV) |
| --- | --- |
| C=C[C@H](CO)N=C=O | 0.000 |
| NCOc1ccco1 | 0.294 |

C11H10O3 (±0.03 eV):

| isomer | enthalpy above the lowest of these (eV) |
| --- | --- |
| O=CCC(=O)C(=O)Cc1ccccc1 | 0.000 |
| C#C[C@H](COc1ccccc1)C(=O)O | 1.036 |
| CC#CCC(=O)/C=C(\O)c1ccco1 | 1.574 |
| C#CC/C(O)=C/C(=O)Cc1ccco1 | 1.809 |

C7H10O4S (±0.01 eV):

| isomer | enthalpy above the lowest of these (eV) |
| --- | --- |
| C=C/C=C(\CO)C(=O)S(C)(=O)=O | 0.000 |
| C=C/C=C(/CO)C(=O)S(C)(=O)=O | 0.047 |